Bond lengths and angles, computed (isolated molecules, atoms numbered as in the SMILES, hydrogens last):

C#Cc1cccnc1C=C:

bond	length (Å)
C1#C2	1.207
C2-C3	1.429
C3:C4	1.397
C4:C5	1.382
C5:C6	1.393
C6:N7	1.328
N7:C8	1.341
C8-C9	1.468
C9=C10	1.336
C8:C3	1.409

angle	value (degrees)
C1-C2-C3	178.9
C2-C3-C4	119.7
C2-C3-C8	121.7
C4-C3-C8	118.6
C3-C4-C5	119.1
C4-C5-C6	118.1
C5-C6-N7	123.7
C6-N7-C8	118.7
N7-C8-C9	117.7
N7-C8-C3	121.7
C9-C8-C3	120.6
C8-C9-C10	123.3

O=C(CF)C(=O)Cc1ccc([N+](=O)[O-])cc1:

bond	length (Å)
O1=C2	1.205
C2-C3	1.510
C3-F4	1.366
C2-C5	1.534
C5=O6	1.210
C5-C7	1.509
C7-C8	1.511
C8:C9	1.394
C9:C10	1.389
C10:C11	1.385
C11-N12	1.469
N12=O13	1.222
N12-O14	1.222
C11:C15	1.386
C15:C16	1.387
C16:C8	1.396

angle	value (degrees)
O1-C2-C3	124.0
O1-C2-C5	121.1
C3-C2-C5	114.9
C2-C3-F4	110.1
C2-C5-O6	118.9
C2-C5-C7	116.8
O6-C5-C7	124.3
C5-C7-C8	108.6
C7-C8-C9	120.8
C7-C8-C16	119.6
C9-C8-C16	119.5
C8-C9-C10	120.5
C9-C10-C11	118.5
C10-C11-N12	118.8